Calculated geometry and vibrations (gas phase, Å, at the energy minimum):

C=C[C@H]1C[C@@H](CC)CC[C@@H]1SC, C11H20S

Vibrational wavenumbers, cm⁻¹: 59, 76, 84, 91, 124, 170, 174, 200, 212, 238, 257, 281, 294, 332, 397, 423, 458, 471, 495, 541, 685, 726, 768, 772, 814, 865, 900, 928, 930, 969, 973, 975, 980, 1002, 1013, 1043, 1065, 1071, 1099, 1110, 1118, 1144, 1190, 1196, 1242, 1252, 1274, 1290, 1299, 1317, 1322, 1331, 1346, 1353, 1368, 1371, 1380, 1396, 1405, 1418, 1462, 1478, 1484, 1490, 1493, 1495, 1501, 1508, 1516, 1691, 2983, 3001, 3008, 3010, 3018, 3021, 3030, 3036, 3044, 3056, 3068, 3080, 3090, 3109, 3119, 3130, 3134, 3142, 3142, 3231
Zero-point energy: 757.5 kJ/mol
Entropy at 298.15 K (vibrations below 60 cm^-1 counted as 60): 489.0 J/(mol K)
Rotational constants (GHz): 1.306, 0.472, 0.384

32
C11H20S
C 1.7647 0.1581 3.1907
C 0.2684 0.3657 -1.1430
C -0.4856 -1.3045 1.1275
H 1.3114 -1.8315 0.0871
C -2.0415 0.2074 -2.1065
C -1.3670 -1.2157 -0.1149
H -1.5413 0.9131 -0.1510
H -3.8383 -0.8427 -1.4718
H -4.0930 0.2797 -2.7992
H 2.1449 1.0507 2.6982
H 0.3943 1.3402 -1.6195
H 0.7061 0.2711 3.4144
H 0.8177 1.0830 0.7945
H 2.3023 0.0165 4.1252
H -0.5858 -2.2809 1.6011
H -1.0961 -2.0199 -0.8084
C 1.1598 0.3037 0.1048
H -1.8070 1.1481 -2.6110
H -3.8661 0.8914 -1.1633
C 3.2153 1.7263 -0.0072
H -0.8136 -0.5595 1.8585
H 4.2413 1.8847 -0.3063
H 3.1179 -0.2238 -0.7574
H -2.4084 -1.3778 0.1657
C 2.5884 0.5761 -0.2486
H -1.7296 -0.5920 -2.7855
H 2.7140 2.5408 0.5012
C -3.5439 0.1266 -1.8713
H 0.6134 -0.3850 -1.8639
C -1.2052 0.1207 -0.8328
S 2.0829 -1.3146 2.2058
C 0.9796 -1.0562 0.7871

C=C[C@H]1C[C@H](C[C@H]2CCCS2)C[C@H]1CO[C@@H]1CS1, C15H24OS2

Vibrational wavenumbers, cm⁻¹: 16, 24, 39, 47, 55, 68, 78, 93, 109, 127, 144, 217, 232, 241, 261, 300, 314, 357, 375, 397, 417, 450, 465, 497, 524, 541, 607, 642, 651, 669, 702, 719, 729, 834, 857, 866, 880, 888, 904, 906, 915, 926, 931, 936, 973, 992, 1014, 1020, 1025, 1036, 1042, 1054, 1065, 1066, 1086, 1091, 1101, 1128, 1134, 1145, 1164, 1177, 1186, 1195, 1225, 1239, 1247, 1256, 1258, 1275, 1290, 1301, 1302, 1306, 1316, 1322, 1328, 1339, 1350, 1360, 1366, 1372, 1383, 1393, 1408, 1444, 1469, 1474, 1485, 1487, 1491, 1494, 1503, 1508, 1515, 1691, 2995, 2998, 3024, 3029, 3030, 3034, 3041, 3045, 3047, 3050, 3058, 3060, 3064, 3089, 3094, 3098, 3100, 3125, 3126, 3132, 3137, 3142, 3232, 3234
Zero-point energy: 961.9 kJ/mol
Entropy at 298.15 K (vibrations below 60 cm^-1 counted as 60): 604.0 J/(mol K)
Rotational constants (GHz): 0.525, 0.137, 0.117

42
C15H24OS2
H 2.9471 1.1671 0.2279
C 2.2211 0.4322 -2.2620
H 1.1627 1.5727 2.4194
C 0.9219 -1.2614 -0.9033
C 3.0997 0.3583 -3.2610
C 0.4477 -1.9318 -2.1667
S -0.4487 -4.8328 -3.6102
H 3.0908 -1.1362 -1.1372
H -2.8157 4.4724 2.6739
H -3.3538 2.2027 3.2845
H 1.4446 1.1910 -2.3005
H 2.5306 -0.3299 1.0630
H 1.2204 -2.5848 -2.5860
H -0.4563 1.9545 4.2087
H -1.7018 0.9039 1.6494
C -1.2441 -3.3171 -2.9498
C 0.4287 0.9339 1.9203
H -2.7001 2.8461 4.7935
C 2.2319 -0.4664 -1.0624
C -2.4572 2.6061 3.7583
H 3.8893 -0.3825 -3.2568
H -0.7924 -0.7403 0.3375
H 3.0565 1.0341 -4.1030
S -1.0996 3.2233 1.5341
H -2.0179 -4.9038 -1.6953
C -2.0102 -4.5446 -2.7143
C 0.7881 0.7953 0.4472
O -0.6961 -2.7191 -1.8472
C -1.9915 3.8433 3.0005
C 2.2428 0.3360 0.2444
H -1.3119 4.4404 3.6060
H 0.1807 -1.1883 -2.9259
H -0.6416 0.2261 -1.1128
C -1.3238 1.5983 3.6466
H -1.5979 0.6167 4.0354
H -1.5630 -2.6346 -3.7316
H 1.1092 -2.0453 -0.1641
C -0.9557 1.5070 2.1708
H 0.6615 1.7744 -0.0215
C -0.0697 -0.2477 -0.3126
H 0.4844 -0.0561 2.3893
H -2.9107 -4.7132 -3.2867

C=C[C@H]1C[C@H](C[C@@H]2CCCS2)C[C@H]1CO[C@H]1CS1, C15H24OS2

Vibrational wavenumbers, cm⁻¹: 17, 25, 35, 41, 56, 68, 84, 90, 116, 131, 164, 196, 228, 247, 258, 262, 312, 335, 392, 415, 417, 445, 495, 506, 517, 543, 621, 638, 648, 667, 688, 702, 719, 841, 855, 860, 873, 890, 901, 908, 927, 928, 936, 937, 971, 993, 998, 1021, 1030, 1039, 1051, 1062, 1066, 1076, 1085, 1094, 1102, 1109, 1127, 1140, 1162, 1169, 1197, 1201, 1222, 1245, 1247, 1254, 1264, 1274, 1289, 1296, 1298, 1311, 1322, 1322, 1335, 1341, 1358, 1360, 1363, 1370, 1384, 1393, 1403, 1444, 1469, 1474, 1485, 1486, 1492, 1493, 1504, 1509, 1513, 1690, 2999, 3001, 3020, 3025, 3028, 3033, 3033, 3045, 3046, 3050, 3057, 3066, 3079, 3088, 3092, 3100, 3104, 3126, 3127, 3131, 3137, 3142, 3232, 3234
Zero-point energy: 962.0 kJ/mol
Entropy at 298.15 K (vibrations below 60 cm^-1 counted as 60): 602.7 J/(mol K)
Rotational constants (GHz): 0.644, 0.130, 0.114

42
C15H24OS2
H 3.0698 -0.8027 0.0884
H -0.6043 0.6686 -1.9207
H -2.4928 1.5600 0.2827
C 2.6868 -4.6169 1.6445
C 2.0452 -1.1913 0.0859
C 1.4865 1.2459 -0.3618
H -0.7718 4.4480 1.8459
H 2.1427 -1.9326 2.0870
C -3.8153 2.8137 -1.4911
C 0.1836 2.0410 -0.4920
H 1.8402 0.9822 -1.3627
H 0.7113 -5.4406 2.0966
C -0.5207 4.0022 0.8940
H -2.8917 0.4153 -1.0171
H -4.0739 3.1567 -0.4941
H 4.0664 -3.0135 1.1002
H 2.2818 1.8002 0.1370
C -4.3899 3.4947 -2.6551
C -2.2562 1.2644 -0.7455
H -0.1712 2.1076 1.6932
H 2.7810 -4.3898 2.7077
O -2.5360 2.3478 -1.6266
H 1.1426 -5.4683 0.3815
H 1.8499 -1.5726 -0.9208
H 3.0933 -3.6444 -0.2347
H 3.3142 -5.4815 1.4282
H -1.0138 -0.3322 0.8989
C -0.7971 0.9149 -0.8732
H -3.7725 3.5095 -3.5418
S -5.1746 1.8867 -2.3042
C 2.0113 -2.3404 1.0813
C -0.3859 -0.2780 0.0071
H -0.5155 -1.2205 -0.5224
H -0.5518 4.6389 0.0191
S 0.4316 -3.2740 1.0707
C 3.0808 -3.3952 0.8297
H 1.1558 0.1637 1.4656
H -5.0152 4.3607 -2.4941
C 1.2273 -4.9010 1.3066
C 1.0970 -0.0362 0.3922
H 0.2349 2.7925 -1.2798
C -0.1836 2.7167 0.7937

C=C[C@H]1C[C@H](CCCn2cccc2)[C@H](S(N)(=O)=O)CC[C@H]1Br, C16H25BrN2O2S

Vibrational wavenumbers, cm⁻¹: 30, 37, 52, 66, 70, 73, 93, 103, 115, 124, 132, 163, 194, 205, 215, 235, 260, 265, 284, 297, 322, 340, 347, 362, 388, 410, 436, 449, 472, 505, 542, 556, 560, 590, 627, 637, 649, 657, 673, 716, 718, 745, 754, 783, 806, 829, 843, 883, 888, 889, 897, 905, 937, 943, 950, 971, 985, 1010, 1018, 1025, 1046, 1051, 1065, 1080, 1086, 1095, 1109, 1111, 1133, 1154, 1162, 1169, 1181, 1199, 1207, 1231, 1241, 1253, 1286, 1294, 1299, 1309, 1317, 1317, 1322, 1334, 1342, 1356, 1370, 1382, 1388, 1396, 1402, 1404, 1415, 1416, 1423, 1429, 1447, 1464, 1479, 1482, 1483, 1487, 1494, 1505, 1544, 1550, 1584, 1690, 3016, 3020, 3028, 3030, 3035, 3045, 3054, 3056, 3071, 3079, 3082, 3084, 3095, 3101, 3105, 3109, 3137, 3146, 3234, 3243, 3252, 3262, 3271, 3498, 3635
Zero-point energy: 1050.9 kJ/mol
Entropy at 298.15 K (vibrations below 60 cm^-1 counted as 60): 655.3 J/(mol K)
Rotational constants (GHz): 0.388, 0.122, 0.117

47
C16H25BrN2O2S
H -2.3001 -0.9465 -0.9329
H -1.6578 3.2099 0.0914
H -1.8023 0.9403 -0.4160
C 0.2862 -3.0448 -2.3849
C -1.5708 -2.4289 -3.4495
H -0.3073 -2.0664 1.0916
H 2.1488 0.7868 4.2339
C 1.4830 1.4057 2.2221
H -0.6216 -1.9953 -5.3718
S 0.2453 1.4724 -1.2675
N -0.2755 0.3807 -2.3706
O -0.0327 2.7700 -1.8055
C -1.8336 -3.0200 -1.0357
C 0.7977 0.0919 1.8232
C -1.2293 2.5298 0.8260
H 4.5460 0.9268 3.8209
C 2.5213 1.0960 3.2618
H -1.3612 -3.7956 -0.4318
C -0.8884 1.2195 0.1103
H 0.1861 -1.3387 -0.4130
H -2.8274 -3.3737 -1.3071
H 0.6270 -0.4888 2.7337
H -2.6233 -2.2311 -3.5575
H -1.3416 0.0851 1.7908
C -0.1285 3.2788 1.5578
H 0.3628 -0.3867 -2.5455
C -0.5366 0.0547 1.0490
O 1.5732 1.1134 -0.8684
C 3.8335 1.1676 3.0451
H 1.2083 3.2732 3.2141
H 1.9996 1.7933 1.3407
C 0.5921 2.5539 2.6796
H -0.5983 0.8288 -3.2150
C -0.5914 -1.3106 0.3525
H 1.6459 -2.7487 -4.0730
C 0.6508 -2.6978 -3.6670
H 1.5442 -0.4554 1.2460
H -2.6714 -1.8367 0.5400
H 0.8732 -3.4129 -1.5617
C -0.5343 -2.3070 -4.3456
C -1.9285 -1.7133 -0.2520
Br -0.6761 1.9738 4.0745
H 4.2257 1.4657 2.0811
H -2.0204 2.2831 1.5377
H 0.6424 3.5900 0.8460
H -0.5669 4.1914 1.9637
N -1.0678 -2.8839 -2.2616

C=C[C@H]1C[C@H](CCCn2cccc2)[C@@H](S(N)(=O)=O)CC[C@H]1Br, C16H25BrN2O2S

Vibrational wavenumbers, cm⁻¹: 29, 40, 56, 62, 65, 77, 96, 99, 131, 142, 180, 191, 199, 214, 228, 237, 263, 273, 287, 312, 326, 335, 366, 378, 384, 398, 420, 446, 469, 500, 532, 562, 602, 623, 625, 629, 640, 672, 691, 715, 733, 748, 763, 772, 792, 842, 859, 883, 886, 888, 899, 910, 922, 939, 950, 958, 982, 1006, 1025, 1037, 1043, 1057, 1077, 1082, 1086, 1096, 1110, 1115, 1123, 1136, 1150, 1164, 1182, 1193, 1213, 1218, 1235, 1252, 1279, 1290, 1295, 1301, 1310, 1318, 1324, 1334, 1353, 1364, 1367, 1373, 1380, 1388, 1398, 1400, 1404, 1408, 1426, 1430, 1451, 1469, 1482, 1495, 1500, 1504, 1504, 1511, 1547, 1548, 1584, 1689, 3020, 3022, 3037, 3042, 3043, 3049, 3050, 3068, 3070, 3074, 3078, 3085, 3100, 3101, 3104, 3122, 3135, 3160, 3228, 3243, 3251, 3262, 3271, 3448, 3628
Zero-point energy: 1052.3 kJ/mol
Entropy at 298.15 K (vibrations below 60 cm^-1 counted as 60): 647.4 J/(mol K)
Rotational constants (GHz): 0.364, 0.138, 0.122

47
C16H25BrN2O2S
H 3.3664 1.9606 2.1064
H 1.0462 2.2066 2.7535
S 0.4952 0.5702 -2.4019
C 4.3719 0.7333 0.5370
H -0.7091 2.5975 1.0218
H -3.3110 -0.7292 -2.9689
H -1.7505 -1.2818 -2.4092
C -2.4199 -1.2581 0.3619
N 2.4536 0.1337 1.4938
C 0.0054 1.7731 0.9334
C 1.3080 0.1048 2.3882
H 0.0695 -0.1861 0.0764
H -1.6736 0.0386 1.8614
H 2.4519 0.6698 -1.3067
H -2.1155 1.2418 -3.0379
C -1.0035 -3.1368 1.1881
H 0.7099 -0.7601 2.1020
C 3.9582 -0.5072 -0.0182
H -3.0798 -1.6071 1.1597
C 0.4718 1.3782 2.3345
H -4.1434 -0.5275 -0.6728
O 0.2754 1.1270 -3.7016
C -2.1754 0.8204 -2.0351
Br -4.0804 -2.9065 -1.2682
H 2.2478 1.9172 -2.4431
C -2.5975 -0.6483 -2.1498
H 1.6546 -0.0631 3.4091
H 0.8596 2.1545 0.3743
H -0.3753 1.2348 3.0075
H 5.2581 1.2919 0.2910
C -3.2801 -1.1545 -0.8933
H -0.7265 2.2211 -1.3730
H -2.7041 0.8698 0.7243
C -1.9008 0.1302 0.7985
H -2.9554 1.3816 -1.5144
H 4.4646 -1.0869 -0.7704
C -1.2967 -2.2494 0.2384
O 0.6390 -0.8457 -2.2266
C 3.4243 1.0979 1.4662
H -1.5955 -3.2094 2.0923
C 2.7730 -0.8480 0.5961
H -0.6895 -2.2092 -0.6596
C -0.8440 1.1349 -1.3440
C -0.6352 0.6468 0.1104
H 2.1277 -1.6994 0.4617
N 1.8092 1.3053 -1.7718
H -0.1788 -3.8270 1.0785

C=C[C@H]1C[C@H](CCO)SC[C@@H]1[C@H](O)[C@H](CC#N)CC1CC1, C17H27NO2S

Vibrational wavenumbers, cm⁻¹: 28, 32, 40, 48, 66, 76, 99, 109, 122, 133, 135, 150, 166, 185, 186, 233, 244, 282, 286, 298, 314, 320, 346, 347, 372, 385, 394, 421, 426, 469, 495, 514, 559, 593, 614, 635, 682, 698, 721, 781, 785, 816, 821, 830, 843, 853, 874, 897, 902, 918, 928, 939, 952, 959, 978, 1002, 1009, 1024, 1031, 1042, 1049, 1068, 1077, 1078, 1096, 1101, 1109, 1127, 1141, 1144, 1156, 1163, 1178, 1198, 1204, 1209, 1230, 1235, 1247, 1251, 1267, 1280, 1288, 1302, 1309, 1324, 1337, 1338, 1346, 1368, 1371, 1376, 1383, 1392, 1396, 1405, 1419, 1422, 1434, 1450, 1464, 1471, 1474, 1481, 1485, 1489, 1504, 1520, 1524, 1688, 2290, 2970, 3016, 3020, 3028, 3034, 3043, 3043, 3049, 3055, 3060, 3068, 3072, 3078, 3097, 3106, 3114, 3115, 3139, 3141, 3146, 3150, 3157, 3226, 3232, 3240, 3727, 3837
Zero-point energy: 1100.7 kJ/mol
Entropy at 298.15 K (vibrations below 60 cm^-1 counted as 60): 654.1 J/(mol K)
Rotational constants (GHz): 0.591, 0.147, 0.133

48
C17H27NO2S
H 1.9325 1.2375 3.9417
O 4.8053 1.9633 2.3386
C 2.2360 0.3113 -1.1590
C -0.0444 2.0693 0.0654
C -1.1091 -2.4319 -0.6965
H 1.3895 -0.4019 2.1028
H -4.9843 -0.2094 -3.0950
C -2.6631 -0.6648 -1.6797
H 4.8479 2.9045 2.5190
C 1.9200 0.1927 1.3589
H -0.9999 2.5402 -0.1635
H -1.9182 -0.2740 -2.3772
C -1.9875 -1.2004 -0.4192
H -1.7457 -3.2944 -0.8926
H 1.1811 -1.1488 -0.0980
H -4.9936 -1.7679 -4.0348
C -0.2350 -2.2661 -1.8581
O -0.9878 -0.6667 1.6491
H -2.0481 0.6799 0.5163
H -0.5069 -2.6620 0.1817
S 0.2666 2.3482 1.8266
C 1.9414 1.6436 1.8229
C 3.4522 0.8510 -1.0676
H 1.8469 0.0814 -2.1459
C 3.9749 1.3576 3.3198
C -0.0724 0.5839 -0.2874
C -1.2873 -0.1005 0.3809
C 2.5253 1.8082 3.2207
H -0.7156 0.0699 2.2101
H 2.5181 2.2514 1.1259
C -3.5063 -1.6962 -2.3839
H -3.3026 0.1761 -1.3961
H 4.0215 1.0507 -1.9644
H 3.9248 1.0988 -0.1263
H -2.7739 -1.5585 0.2501
H 2.9465 -0.1795 1.3319
H 4.3526 1.5587 4.3254
C -4.7400 -1.2614 -3.1168
C 1.3116 -0.0665 -0.0272
H -2.9609 -2.5131 -2.8386
H -5.1847 -1.4881 -0.9521
C -4.8617 -2.0319 -1.8285
H -0.2340 0.5339 -1.3689
N 0.4249 -2.1089 -2.7950
H 4.0603 0.2869 3.1489
H 2.4545 2.8598 3.5134
H 0.7334 2.5875 -0.4976
H -5.2047 -3.0538 -1.8804